# Bonds broken and formed, computed (gas phase, 298.15 K, bond dissociation enthalpies in kJ/mol, machine-learned potential, ±2 kJ/mol)

COC(=O)CCC(C)Cc1ccccc1 + Br (hydrogen bromide) → COC(=O)CCBr + CCCc1ccccc1: ΔH 26 kJ/mol
  broken: C-C in COC(=O)CCC(C)Cc1ccccc1 371, Br-H in Br (hydrogen bromide) 365
  formed: C-Br in COC(=O)CCBr 295, C-H in CCCc1ccccc1 415

C=CCN=CCF + N (ammonia) → C=CCN + N=CCF: ΔH 26 kJ/mol
  broken: C-N in C=CCN=CCF 257, N-H in N (ammonia) 449
  formed: C-N in C=CCN 297, N-H in N=CCF 383